Electron affinities of radicals (calculated, isolated molecules, 298.15 K, ±0.5 kcal/mol)

radical: anion; electron affinity (kcal/mol)
CSN1CCC(C2CC2)[CH]C1=O: CSN1CCC(C2CC2)[CH-]C1=O; 40.7
CCc1ccc([NH])cc1F: CCc1ccc([NH-])cc1F; 41.2
N#C[C]1CC1=O: N#C[C-]1CC1=O; 71.1